Calculated enthalpies of isomers (isolated molecules, 298.15 K)

C13H13FS (±0.011 eV)

{"isomer": "C=CC(C=C)S/C=C\\c1ccc(F)cc1", "delta_h_relative_to_the_lowest_isomer_listed_ev": 0.013}
{"isomer": "C=CC(C=C)S/C=C/c1ccc(F)cc1", "delta_h_relative_to_the_lowest_isomer_listed_ev": 0.000}

C7H9NO2S (±0.02 eV)

{"isomer": "C#CCCC(=O)/N=C\\[S@@](C)=O", "delta_h_relative_to_the_lowest_isomer_listed_ev": 3.349}
{"isomer": "O=[N+]([O-])CCCc1cccs1", "delta_h_relative_to_the_lowest_isomer_listed_ev": 2.904}
{"isomer": "C[S@@](=O)CC(=N)c1ccco1", "delta_h_relative_to_the_lowest_isomer_listed_ev": 1.842}
{"isomer": "NCOC(=S)Cc1ccco1", "delta_h_relative_to_the_lowest_isomer_listed_ev": 1.221}
{"isomer": "CS(=O)(=O)[C@@H]1CCC=C1C#N", "delta_h_relative_to_the_lowest_isomer_listed_ev": 1.089}
{"isomer": "Cc1ccc(S(C)(=O)=O)nc1", "delta_h_relative_to_the_lowest_isomer_listed_ev": 0.646}
{"isomer": "CS(=O)(=O)Cc1ccncc1", "delta_h_relative_to_the_lowest_isomer_listed_ev": 0.615}
{"isomer": "CNS(=O)(=O)c1ccccc1", "delta_h_relative_to_the_lowest_isomer_listed_ev": 0.584}
{"isomer": "C=C/C=C(\\C(N)=O)C(=O)SC", "delta_h_relative_to_the_lowest_isomer_listed_ev": 0.445}
{"isomer": "O=CN(CO)Cc1cccs1", "delta_h_relative_to_the_lowest_isomer_listed_ev": 0.441}
{"isomer": "C=C/C=C(\\S)C(=O)NC(C)=O", "delta_h_relative_to_the_lowest_isomer_listed_ev": 0.405}
{"isomer": "CC(=O)Nc1cscc1CO", "delta_h_relative_to_the_lowest_isomer_listed_ev": 0.000}

C8H13N3O3S (±0.011 eV)

{"isomer": "NC(=O)[C@@H]1N[C@H]2CS[C@@H](/C=N\\O)[C@H]2CO1", "delta_h_relative_to_the_lowest_isomer_listed_ev": 0.101}
{"isomer": "NC(=O)[C@@H]1N[C@H]2CS[C@@H](/C=N/O)[C@H]2CO1", "delta_h_relative_to_the_lowest_isomer_listed_ev": 0.080}
{"isomer": "NC(=O)[C@@H]1N[C@@H]2CS[C@H](/C=N\\O)[C@H]2CO1", "delta_h_relative_to_the_lowest_isomer_listed_ev": 0.015}
{"isomer": "NC(=O)[C@@H]1N[C@@H]2CS[C@@H](/C=N\\O)[C@@H]2CO1", "delta_h_relative_to_the_lowest_isomer_listed_ev": 0.000}

C9H16O3 (±0.01 eV)

{"isomer": "COC[C@H]1CC[C@@H](C(=O)O)CC1", "delta_h_relative_to_the_lowest_isomer_listed_ev": 0.017}
{"isomer": "COC[C@H]1CC[C@H](C(=O)O)CC1", "delta_h_relative_to_the_lowest_isomer_listed_ev": 0.000}

C21H38N2 (±0.014 eV)

{"isomer": "C1CC[C@@H]2CN(CNC3C[C@@H]4CCCC[C@H]4C3)CCCC[C@H]2C1", "delta_h_relative_to_the_lowest_isomer_listed_ev": 0.222}
{"isomer": "C1CC[C@@H]2CN(CNC3C[C@H]4CCCC[C@@H]4C3)CCCC[C@H]2C1", "delta_h_relative_to_the_lowest_isomer_listed_ev": 0.213}
{"isomer": "C1CC[C@@H]2CN(CN[C@@H]3C[C@H]4CCCC[C@H]4C3)CCCC[C@@H]2C1", "delta_h_relative_to_the_lowest_isomer_listed_ev": 0.140}
{"isomer": "C1CC[C@@H]2CN(CNC3C[C@@H]4CCCC[C@H]4C3)CCCC[C@@H]2C1", "delta_h_relative_to_the_lowest_isomer_listed_ev": 0.000}

C14H17NO2 (±0.012 eV)

{"isomer": "O=C(CC1CCC1)O/N=C\\Cc1ccccc1", "delta_h_relative_to_the_lowest_isomer_listed_ev": 0.023}
{"isomer": "O=C(CC1CCC1)O/N=C/Cc1ccccc1", "delta_h_relative_to_the_lowest_isomer_listed_ev": 0.000}